**Bond strengths (computed, isolated molecules, 298.15 K, machine-learned potential, ±0.5 kcal/mol)**

O=c1cc(Cl)oc2ccccc12

{"bond": "C-Cl", "radicals_formed": "O=c1c[c]oc2ccccc12 + chlorine atom ([Cl])", "bond_dissociation_enthalpy_kcal_per_mol": 95.1}
{"bond": "C-H", "radicals_formed": "O=c1cc(Cl)oc2c[c]ccc12 + hydrogen atom ([H])", "bond_dissociation_enthalpy_kcal_per_mol": 113.3}
{"bond": "C-H", "radicals_formed": "O=c1cc(Cl)oc2cc[c]cc12 + hydrogen atom ([H])", "bond_dissociation_enthalpy_kcal_per_mol": 113.7}
{"bond": "C-H", "radicals_formed": "O=c1cc(Cl)oc2[c]cccc12 + hydrogen atom ([H])", "bond_dissociation_enthalpy_kcal_per_mol": 115.5}
{"bond": "C-H", "radicals_formed": "O=c1cc(Cl)oc2ccc[c]c12 + hydrogen atom ([H])", "bond_dissociation_enthalpy_kcal_per_mol": 115.6}
{"bond": "C-H", "radicals_formed": "O=c1[c]c(Cl)oc2ccccc12 + hydrogen atom ([H])", "bond_dissociation_enthalpy_kcal_per_mol": 117.8}

O=c1ccoc2ccccc12

{"bond": "C-H", "radicals_formed": "O=c1c[c]oc2ccccc12 + hydrogen atom ([H])", "bond_dissociation_enthalpy_kcal_per_mol": 112.5}
{"bond": "C-H", "radicals_formed": "O=c1ccoc2c[c]ccc12 + hydrogen atom ([H])", "bond_dissociation_enthalpy_kcal_per_mol": 113.1}
{"bond": "C-H", "radicals_formed": "O=c1ccoc2cc[c]cc12 + hydrogen atom ([H])", "bond_dissociation_enthalpy_kcal_per_mol": 113.5}
{"bond": "C-H", "radicals_formed": "O=c1ccoc2[c]cccc12 + hydrogen atom ([H])", "bond_dissociation_enthalpy_kcal_per_mol": 115.2}
{"bond": "C-H", "radicals_formed": "O=c1ccoc2ccc[c]c12 + hydrogen atom ([H])", "bond_dissociation_enthalpy_kcal_per_mol": 115.4}
{"bond": "C-H", "radicals_formed": "O=c1[c]coc2ccccc12 + hydrogen atom ([H])", "bond_dissociation_enthalpy_kcal_per_mol": 116.8}

C#CCc1cc(=O)cco1

{"bond": "C-H", "radicals_formed": "C#C[CH]c1cc(=O)cco1 + hydrogen atom ([H])", "bond_dissociation_enthalpy_kcal_per_mol": 81.2}
{"bond": "C-C", "radicals_formed": "C#C[CH2] + O=c1c[c]occ1", "bond_dissociation_enthalpy_kcal_per_mol": 93.7}
{"bond": "C-C", "radicals_formed": "[C]#C + [CH2]c1cc(=O)cco1", "bond_dissociation_enthalpy_kcal_per_mol": 112.1}
{"bond": "C-H", "radicals_formed": "C#CCc1cc(=O)c[c]o1 + hydrogen atom ([H])", "bond_dissociation_enthalpy_kcal_per_mol": 112.8}
{"bond": "C-H", "radicals_formed": "C#CCc1cc(=O)[c]co1 + hydrogen atom ([H])", "bond_dissociation_enthalpy_kcal_per_mol": 116.5}
{"bond": "C-H", "radicals_formed": "C#CCc1[c]c(=O)cco1 + hydrogen atom ([H])", "bond_dissociation_enthalpy_kcal_per_mol": 117.2}
{"bond": "C-H", "radicals_formed": "[C]#CCc1cc(=O)cco1 + hydrogen atom ([H])", "bond_dissociation_enthalpy_kcal_per_mol": 134.0}